**Enthalpies of isomers, computed (gas phase, 298.15 K, ±1 kJ/mol)**

**C6H10O4**

{"isomer": "O=C(O)[C@H]1CO[C@@H](CO)C1", "relative_enthalpy_kj_per_mol": 2}
{"isomer": "O=C(O)[C@H]1CO[C@H](CO)C1", "relative_enthalpy_kj_per_mol": 0}

**C7H6O**

{"isomer": "CC#C/C=C/C=C=O", "relative_enthalpy_kj_per_mol": 6}
{"isomer": "CC#C/C=C\\C=C=O", "relative_enthalpy_kj_per_mol": 0}

**C13H16N2O2**

{"isomer": "C=C[C@H](NC(C)=O)OC/C=C\\c1ccncc1", "relative_enthalpy_kj_per_mol": 14}
{"isomer": "C=C[C@H](NC(C)=O)OC/C=C/c1ccncc1", "relative_enthalpy_kj_per_mol": 0}

**C13H26N2O3Si**

{"isomer": "CN(C[N+](=O)[O-])[C@H]1CC[C@@H](C=O)CC[C@H]1[Si](C)(C)C", "relative_enthalpy_kj_per_mol": 13}
{"isomer": "CN(C[N+](=O)[O-])[C@H]1CC[C@H](C=O)CC[C@H]1[Si](C)(C)C", "relative_enthalpy_kj_per_mol": 2}
{"isomer": "CN(C[N+](=O)[O-])[C@H]1CC[C@@H](C=O)CC[C@@H]1[Si](C)(C)C", "relative_enthalpy_kj_per_mol": 1}
{"isomer": "CN(C[N+](=O)[O-])[C@H]1CC[C@H](C=O)CC[C@@H]1[Si](C)(C)C", "relative_enthalpy_kj_per_mol": 0}